Conformers (computed, isolated molecules, atoms numbered as in the SMILES, hydrogens last, ±0.4 kJ/mol):

COCc1cccnc1SC:

| conformer | shape | relative energy (kJ/mol) |
| --- | --- | --- |
| 1 | C1-O2-C3-C4 -179°; O2-C3-C4-C5 -1°; N8-C9-S10-C11 0° | 0.00 |
| 2 | C1-O2-C3-C4 78°; O2-C3-C4-C5 18°; N8-C9-S10-C11 -2° | 2.73 |
| 3 | C1-O2-C3-C4 -71°; O2-C3-C4-C5 -51°; N8-C9-S10-C11 2° | 5.27 |

COCc1ncccc1C1CCC1:

| conformer | shape | relative energy (kJ/mol) |
| --- | --- | --- |
| 1 | C1-O2-C3-C4 67°; O2-C3-C4-N5 -126°; C8-C9-C10-C11 -19° | 0.00 |
| 2 | C1-O2-C3-C4 179°; O2-C3-C4-N5 -126°; C8-C9-C10-C11 -19° | 2.59 |
| 3 | C1-O2-C3-C4 -68°; O2-C3-C4-N5 122°; C8-C9-C10-C11 18° | 5.42 |
| 4 | C1-O2-C3-C4 -179°; O2-C3-C4-N5 -95°; C8-C9-C10-C11 117° | 6.28 |
| 5 | C1-O2-C3-C4 -66°; O2-C3-C4-N5 110°; C8-C9-C10-C11 92° | 6.46 |

COCc1ncccc1CCl:

| conformer | shape | relative energy (kJ/mol) |
| --- | --- | --- |
| 1 | C1-O2-C3-C4 70°; O2-C3-C4-N5 -113°; C8-C9-C10-Cl11 -95° | 0.00 |
| 2 | C1-O2-C3-C4 179°; O2-C3-C4-N5 -116°; C8-C9-C10-Cl11 -98° | 1.95 |
| 3 | C1-O2-C3-C4 179°; O2-C3-C4-N5 -125°; C8-C9-C10-Cl11 73° | 8.56 |
| 4 | C1-O2-C3-C4 -71°; O2-C3-C4-N5 -72°; C8-C9-C10-Cl11 -99° | 13.83 |

COOc1ncccc1-c1ccccc1:

| conformer | shape | relative energy (kJ/mol) |
| --- | --- | --- |
| 1 | C1-O2-O3-C4 94°; O2-O3-C4-N5 -13°; C8-C9-C10-C11 -46° | 0.00 |
| 2 | C1-O2-O3-C4 -97°; O2-O3-C4-N5 17°; C8-C9-C10-C11 -43° | 0.55 |